Calculated effects of one substituent (isolated molecules, 298.15 K, from a machine-learned potential, ±0.5 kcal/mol)

Bond dissociation enthalpy

substituent: molecule | product | bond dissociation enthalpy (kcal/mol)
2-thienyl: C#CC(Cc1cccs1)OC(C)=O | C#C[CH]Cc1cccs1 + CC([O])=O | 76.4
4-aminophenyl: C#CC(Cc1ccc(N)cc1)OC(C)=O | C#C[CH]Cc1ccc(N)cc1 + CC([O])=O | 76.7
2-oxopropyl: C#CC(CCC(C)=O)OC(C)=O | C#C[CH]CCC(C)=O + CC([O])=O | 77.1
methylsulfonyl: C#CC(CS(C)(=O)=O)OC(C)=O | C#C[CH]CS(C)(=O)=O + CC([O])=O | 74.0
H: C#CC(C)OC(C)=O | C#C[CH]C + CC([O])=O | 75.7
acetoxy: C#CC(COC(C)=O)OC(C)=O | C#C[CH]COC(C)=O + CC([O])=O | 77.1
phenyl: C#CC(Cc1ccccc1)OC(C)=O | C#C[CH]Cc1ccccc1 + CC([O])=O | 76.6

cyclopropyl: CSc1ncccc1C1CC1 | CSc1ncc[c]c1C1CC1 + [H] | 112.1
dimethylamino: CSc1ncccc1N(C)C | CSc1ncc[c]c1N(C)C + [H] | 111.8
methylthio: CSc1cccnc1SC | CSc1[c]ccnc1SC + [H] | 112.8
tert-butyl: CSc1ncccc1C(C)(C)C | CSc1ncc[c]c1C(C)(C)C + [H] | 109.7
methoxy: COc1cccnc1SC | COc1[c]ccnc1SC + [H] | 112.3
H: CSc1ccccn1 (2-methylthiopyridine) | CSc1c[c]ccn1 + [H] | 112.0
carboxy: CSc1ncccc1C(=O)O | CSc1ncc[c]c1C(=O)O + [H] | 113.1
benzyl: CSc1ncccc1Cc1ccccc1 | CSc1ncc[c]c1Cc1ccccc1 + [H] | 112.6
acetoxy: CSc1ncccc1OC(C)=O | CSc1ncc[c]c1OC(C)=O + [H] | 114.2
cyano: CSc1ncccc1C#N | CSc1ncc[c]c1C#N + [H] | 113.9
hydroxy: CSc1ncccc1O | CSc1ncc[c]c1O + [H] | 114.3
amino: CSc1ncccc1N | CSc1ncc[c]c1N + [H] | 112.6
methyl: CSc1ncccc1C | CSc1ncc[c]c1C + [H] | 112.0

Proton affinity

substituent: molecule | product | proton affinity (kcal/mol)
formyl: O=Cc1nccc(C2CC2)n1 | O=Cc1nccc(C2CC2)[nH+]1 | 218.8
acetyl: CC(=O)c1nccc(C2CC2)n1 | CC(=O)c1nccc(C2CC2)[nH+]1 | 224.4
isopropyl: CC(C)c1nccc(C2CC2)n1 | CC(C)c1nccc(C2CC2)[nH+]1 | 224.9
chloro: Clc1nccc(C2CC2)n1 | Clc1nccc(C2CC2)[nH+]1 | 214.1
trifluoromethyl: FC(F)(F)c1nccc(C2CC2)n1 | FC(F)(F)c1nccc(C2CC2)[nH+]1 | 210.5
hydroxymethyl: OCc1nccc(C2CC2)n1 | OCc1nccc(C2CC2)[nH+]1 | 224.7
fluoro: Fc1nccc(C2CC2)n1 | Fc1nccc(C2CC2)[nH+]1 | 210.0
carboxy: O=C(O)c1nccc(C2CC2)n1 | O=C(O)c1nccc(C2CC2)[nH+]1 | 217.5
methyl: Cc1nccc(C2CC2)n1 | Cc1nccc(C2CC2)[nH+]1 | 223.2
H: c1cc(C2CC2)ncn1 | c1cc(C2CC2)[nH+]cn1 | 218.6
acetamido: CC(=O)Nc1nccc(C2CC2)n1 | CC(=O)Nc1nccc(C2CC2)[nH+]1 | 231.3
methoxy: COc1nccc(C2CC2)n1 | COc1nccc(C2CC2)[nH+]1 | 225.0
dimethylamino: CN(C)c1nccc(C2CC2)n1 | CN(C)c1nccc(C2CC2)[nH+]1 | 231.6
cyclopropyl: c1cc(C2CC2)nc(C2CC2)n1 | c1cc(C2CC2)[nH+]c(C2CC2)n1 | 225.6
cyano: N#Cc1nccc(C2CC2)n1 | N#Cc1nccc(C2CC2)[nH+]1 | 206.3
hydroxy: Oc1nccc(C2CC2)n1 | Oc1nccc(C2CC2)[nH+]1 | 220.3
bromo: Brc1nccc(C2CC2)n1 | Brc1nccc(C2CC2)[nH+]1 | 214.9
amino: Nc1nccc(C2CC2)n1 | Nc1nccc(C2CC2)[nH+]1 | 223.6
methoxycarbonyl: COC(=O)c1nccc(C2CC2)n1 | COC(=O)c1nccc(C2CC2)[nH+]1 | 224.2
mercapto: Sc1nccc(C2CC2)n1 | Sc1nccc(C2CC2)[nH+]1 | 217.9